## Bond dissociation enthalpy by substituent, computed (isolated molecules, 298.15 K, ±0.4 kcal/mol)

substituent: molecule; product; bond dissociation enthalpy (kcal/mol)
- phenyl: c1ccc(N2CCCC2)cc1; [CH]1CCCN1c1ccccc1 + [H]; 89.5
- H: pyrrolidine, C1CCNC1; [CH]1CCCN1 + [H]; 90.5
- hydroxymethyl: OCN1CCCC1; OCN1[CH]CCC1 + [H]; 90.9
- isopropyl: CC(C)N1CCCC1; CC(C)N1[CH]CCC1 + [H]; 90.9
- ethyl: CCN1CCCC1; CCN1[CH]CCC1 + [H]; 91.0
- benzyl: c1ccc(CN2CCCC2)cc1; [CH]1CCCN1Cc1ccccc1 + [H]; 91.0
- ethynyl: C#CN1CCCC1; C#CN1[CH]CCC1 + [H]; 91.3
- acetamido: CC(=O)NN1CCCC1; CC(=O)NN1[CH]CCC1 + [H]; 92.4
- cyano: N#CN1CCCC1; N#CN1[CH]CCC1 + [H]; 93.0
- trifluoromethyl: FC(F)(F)N1CCCC1; FC(F)(F)N1[CH]CCC1 + [H]; 93.1
- hydroxy: ON1CCCC1; ON1[CH]CCC1 + [H]; 93.2
- methoxy: CON1CCCC1; CON1[CH]CCC1 + [H]; 93.3